## Conformers, computed (gas phase, atoms numbered as in the SMILES, hydrogens last, machine-learned potential, ±0.004 eV)

### CC(C)c1nc(N)co1

| conformer | shape | energy above the lowest (eV) |
| --- | --- | --- |
| 1 | C1-C2-C4-N5 -118°; N5-C6-N7-H17 25° | 0.000 |
| 2 | C1-C2-C4-N5 -62°; N5-C6-N7-H17 152° | 0.009 |

19
CC(C)c1nc(N)co1 conformer 1, 0.000 eV
C -2.26 -0.03 0.61
C -0.82 0.08 1.12
C -0.58 1.42 1.81
C 0.15 -0.13 0.01
N 1.04 -1.06 -0.10
C 1.68 -0.80 -1.31
N 2.75 -1.59 -1.71
C 1.12 0.30 -1.87
O 0.13 0.74 -1.01
H -2.96 0.08 1.44
H -2.46 0.75 -0.12
H -2.44 -1.00 0.14
H -0.62 -0.73 1.83
H -0.74 2.24 1.10
H 0.44 1.49 2.19
H -1.27 1.54 2.64
H 2.69 -2.51 -1.29
H 2.85 -1.65 -2.71
H 1.29 0.87 -2.76

19
CC(C)c1nc(N)co1 conformer 2, 0.009 eV
C 0.21 1.97 1.15
C -0.77 0.82 0.91
C -1.94 1.27 0.05
C -0.07 -0.33 0.27
N 0.52 -0.34 -0.89
C 1.01 -1.63 -1.02
N 1.65 -2.01 -2.19
C 0.68 -2.34 0.09
O -0.02 -1.50 0.93
H 0.61 2.32 0.20
H -0.30 2.80 1.64
H 1.05 1.66 1.78
H -1.14 0.45 1.87
H -2.47 2.10 0.54
H -2.65 0.46 -0.11
H -1.58 1.61 -0.92
H 2.32 -2.74 -2.07
H 2.05 -1.22 -2.66
H 0.83 -3.35 0.42

### CCc1coc(C(=O)O)n1

| conformer | shape | energy above the lowest (eV) |
| --- | --- | --- |
| 1 | C1-C2-C3-C4 -116°; O5-C6-C7-O8 0°; C6-C7-O9-H17 0°; hydrogen bond O9-H···N10 2.15 Å | 0.000 |
| 2 | C1-C2-C3-C4 -117°; O5-C6-C7-O8 1°; C6-C7-O9-H17 -180° | 0.056 |
| 3 | C1-C2-C3-C4 -118°; O5-C6-C7-O8 -179°; C6-C7-O9-H17 180° | 0.084 |
| 4 | C1-C2-C3-C4 -117°; O5-C6-C7-O8 180°; C6-C7-O9-H17 0° | 0.184 |

17
CCc1coc(C(=O)O)n1 conformer 1, 0.000 eV
C -0.63 -1.36 -2.04
C -0.68 -1.67 -0.55
C 0.05 -0.66 0.26
C 1.15 -0.79 1.04
O 1.47 0.43 1.57
C 0.53 1.24 1.08
C 0.54 2.68 1.44
O 1.35 3.19 2.17
O -0.47 3.36 0.87
N -0.33 0.67 0.30
H -1.20 -2.09 -2.61
H -1.04 -0.37 -2.23
H 0.40 -1.37 -2.40
H -1.72 -1.70 -0.21
H -0.25 -2.66 -0.35
H 1.79 -1.62 1.31
H -0.98 2.73 0.34

17
CCc1coc(C(=O)O)n1 conformer 2, 0.056 eV
C -0.18 -2.42 -1.04
C -1.25 -1.37 -0.74
C -0.73 -0.25 0.08
C -1.07 0.15 1.33
O -0.30 1.21 1.68
C 0.49 1.40 0.61
C 1.46 2.51 0.70
O 1.59 3.22 1.66
O 2.18 2.63 -0.43
N 0.30 0.57 -0.36
H 0.18 -2.87 -0.12
H -0.58 -3.21 -1.68
H 0.66 -1.96 -1.55
H -2.10 -1.83 -0.22
H -1.64 -0.96 -1.68
H -1.80 -0.18 2.05
H 2.78 3.37 -0.28

17
CCc1coc(C(=O)O)n1 conformer 3, 0.084 eV
C -1.86 -0.16 1.97
C -1.65 0.87 0.86
C -0.38 0.63 0.12
C 0.71 1.42 -0.01
O 1.64 0.77 -0.76
C 1.04 -0.40 -1.06
C 1.78 -1.39 -1.89
O 1.33 -2.45 -2.22
O 3.00 -0.94 -2.21
N -0.14 -0.55 -0.57
H -2.81 0.00 2.47
H -1.86 -1.17 1.55
H -1.06 -0.10 2.71
H -2.48 0.82 0.15
H -1.64 1.87 1.27
H 0.98 2.40 0.34
H 3.40 -1.64 -2.74

17
CCc1coc(C(=O)O)n1 conformer 4, 0.184 eV
C -1.98 1.03 1.48
C -0.65 1.60 0.99
C 0.17 0.57 0.30
C 1.37 0.05 0.63
O 1.71 -0.90 -0.30
C 0.65 -0.89 -1.16
C 0.72 -1.84 -2.31
O -0.15 -1.93 -3.12
O 1.83 -2.58 -2.36
N -0.28 -0.06 -0.86
H -1.82 0.24 2.21
H -2.54 0.62 0.64
H -2.59 1.81 1.94
H -0.84 2.42 0.29
H -0.08 2.01 1.82
H 2.08 0.22 1.42
H 2.41 -2.36 -1.62

### CCc1coc(C(C)C)n1

| conformer | shape | energy above the lowest (eV) |
| --- | --- | --- |
| 1 | C1-C2-C3-C4 -117°; O5-C6-C7-C8 -172° | 0.000 |
| 2 | C1-C2-C3-C4 118°; O5-C6-C7-C8 -171° | 0.000 |
| 3 | C1-C2-C3-C4 -116°; O5-C6-C7-C8 59° | 0.010 |
| 4 | C1-C2-C3-C4 0°; O5-C6-C7-C8 -55° | 0.016 |

### CCc1coc(CC)n1

| conformer | shape | energy above the lowest (eV) |
| --- | --- | --- |
| 1 | C1-C2-C3-C4 -117°; O5-C6-C7-C8 180° | 0.000 |
| 2 | C1-C2-C3-C4 -117°; O5-C6-C7-C8 -67° | 0.009 |
| 3 | C1-C2-C3-C4 1°; O5-C6-C7-C8 -64° | 0.014 |

### CCc1coc(OC(C)=O)n1

| conformer | shape | energy above the lowest (eV) |
| --- | --- | --- |
| 1 | C1-C2-C3-C4 -117°; O5-C6-O7-C8 85°; C6-O7-C8-C9 179° | 0.000 |
| 2 | C1-C2-C3-C4 -118°; O5-C6-O7-C8 -83°; C6-O7-C8-C9 -179° | 0.002 |

### CCc1coc(S)n1

| conformer | shape | energy above the lowest (eV) |
| --- | --- | --- |
| 1 | C1-C2-C3-C4 -118°; O5-C6-S7-H15 -178° | 0.000 |
| 2 | C1-C2-C3-C4 -118°; O5-C6-S7-H15 2° | 0.018 |

15
CCc1coc(S)n1 conformer 1, 0.000 eV
C 1.07 1.90 -0.23
C -0.37 1.41 -0.34
C -0.46 -0.07 -0.22
C -0.89 -0.99 -1.11
O -0.77 -2.24 -0.54
C -0.26 -1.98 0.68
S 0.02 -3.38 1.68
N -0.05 -0.74 0.94
H 1.11 2.99 -0.27
H 1.51 1.58 0.71
H 1.68 1.51 -1.04
H -0.81 1.72 -1.29
H -0.97 1.86 0.45
H -1.29 -0.95 -2.11
H 0.45 -2.63 2.70

15
CCc1coc(S)n1 conformer 2, 0.018 eV
C -0.93 0.53 2.04
C -0.11 1.23 0.96
C 0.25 0.31 -0.15
C 1.46 -0.10 -0.59
O 1.27 -0.97 -1.64
C -0.07 -1.02 -1.77
S -0.75 -2.02 -3.02
N -0.74 -0.30 -0.94
H -1.21 1.22 2.83
H -1.84 0.11 1.61
H -0.37 -0.29 2.48
H 0.81 1.64 1.39
H -0.68 2.06 0.55
H 2.47 0.09 -0.30
H 0.43 -2.48 -3.44